Computed tautomeric equilibria (isolated molecules, 298.15 K, from a machine-learned potential, ±0.5 kcal/mol):

tautomer A: tautomer B, ΔH (A to B) (kcal/mol), ΔG (A to B) (kcal/mol)
CC=C(O)c1cccc(C=O)c1: CCC(=O)c1cccc(C=O)c1, -10.9, -10.4
CC=C(O)c1cccc(CC)c1: CCC(=O)c1cccc(CC)c1, -11.5, -11.0
CC=C(O)c1cccc(Cc2ccccc2)c1: CCC(=O)c1cccc(Cc2ccccc2)c1, -11.4, -10.9
CC=C(O)c1cccc(Cl)c1: CCC(=O)c1cccc(Cl)c1, -10.9, -10.4
CC=C(O)c1cccc(F)c1: CCC(=O)c1cccc(F)c1, -11.0, -10.4
CC=C(O)c1cccc(O)c1: CCC(=O)c1cccc(O)c1, -11.6, -11.1
CCC(=O)C1=CC=CC(=O)C1: CCC(=O)c1cccc(O)c1, -17.9, -17.0
CC=C(O)c1cccc(OC)c1: CCC(=O)c1cccc(OC)c1, -11.9, -11.4
CC=C(O)c1cccc(S(C)(=O)=O)c1: CCC(=O)c1cccc(S(C)(=O)=O)c1, -10.4, -9.9